# Computed bonds broken and formed (isolated molecules, 298.15 K, bond dissociation enthalpies in kcal/mol, machine-learned potential, ±0.6 kcal/mol)

O=CCNS(=O)(=O)c1cccc(O)c1 + methane, C → acetaldehyde, CC=O + CNS(=O)(=O)c1cccc(O)c1; broken C-C in O=CCNS(=O)(=O)c1cccc(O)c1 78.5, C-H in methane, C 104.7; formed C-C in acetaldehyde, CC=O 84.4, C-H in CNS(=O)(=O)c1cccc(O)c1 96.0; ΔH 183.2 - 180.4 = 2.8 kcal/mol